Geometry, calculated (gas phase, Å, at the energy minimum):

COC(=O)c1cc2ccncc2cc1CN, C12H12N2O2

28
COC(=O)c1cc2ccncc2cc1CN C12H12N2O2
H 0.886 0.131 1.978
C -1.428 -1.624 0.202
C -0.677 -1.201 1.317
H -0.387 -1.529 3.443
H -0.368 2.528 -2.262
C -2.398 -2.639 0.406
N -0.790 1.818 -2.846
H -2.128 -3.279 3.568
C 0.296 -0.195 1.134
H -1.761 1.735 -2.574
O 2.414 1.432 0.764
H -2.989 -2.980 -0.438
C -1.904 -2.790 2.631
H 4.028 2.323 1.572
H 0.956 0.711 -2.848
H 3.908 2.506 -0.201
C -0.260 -0.041 -1.240
C 3.361 2.507 0.738
C 0.496 0.382 -0.101
C -0.941 -1.820 2.561
O 1.500 2.336 -1.068
H -1.761 -1.388 -1.912
H -0.476 -0.173 -3.341
C -1.191 -1.037 -1.060
N -2.640 -3.207 1.563
C -0.097 0.555 -2.623
C 1.498 1.479 -0.215
H 2.852 3.460 0.852

Rotational constants (GHz): 0.933, 0.354, 0.263

COC(=O)c1cc2n[nH]nc2cc1S(N)(=O)=O, C8H8N4O4S

25
COC(=O)c1cc2n[nH]nc2cc1S(N)(=O)=O C8H8N4O4S
H -2.077 0.270 1.284
N 1.077 3.291 1.963
C 1.588 1.435 0.366
H -1.558 -3.759 -0.895
S 2.070 -0.677 -1.232
O 3.373 -0.103 -1.171
N 1.567 -0.510 -2.765
C -2.279 -3.150 -0.357
C -0.963 -1.245 -0.583
C 0.793 2.169 1.271
C -0.320 -0.095 0.119
O -0.957 -1.405 -1.782
C 1.018 0.326 -0.201
C -1.080 0.596 1.028
H -0.129 4.262 3.267
C -0.513 1.753 1.603
H 1.806 0.388 -3.158
O -1.610 -2.040 0.263
H -2.725 -3.706 0.459
H 2.610 1.702 0.145
O 1.820 -2.025 -0.844
N -1.030 2.620 2.496
H -3.039 -2.792 -1.045
N -0.037 3.477 2.644
H 0.594 -0.779 -2.874

Rotational constants (GHz): 0.624, 0.362, 0.247

COC(=O)c1cc2nn[nH]c2c(F)n1, C7H5FN4O2

19
COC(=O)c1cc2nn[nH]c2c(F)n1 C7H5FN4O2
H 0.397 4.391 -0.913
F -1.964 2.494 -0.400
O -1.433 -2.091 0.510
N 2.615 2.262 -0.600
N 0.872 3.519 -0.762
H 2.186 -0.562 0.001
O 0.763 -2.557 0.473
H -1.282 -4.094 -0.012
C -0.886 1.717 -0.300
N 2.221 3.471 -0.825
C 0.377 2.291 -0.485
C 1.355 0.118 -0.095
N -1.044 0.468 -0.038
C -1.667 -3.476 0.794
C -0.150 -1.774 0.369
H -1.179 -3.757 1.724
C 1.502 1.482 -0.381
H -2.742 -3.574 0.877
C 0.060 -0.325 0.064

Rotational constants (GHz): 1.557, 0.432, 0.339

COC(=O)c1cc[nH]c1Cl, C6H6ClNO2

16
COC(=O)c1cc[nH]c1Cl C6H6ClNO2
Cl -1.992 -1.110 2.247
H 1.987 -3.033 0.466
C -0.610 0.858 -0.099
O 0.157 1.421 -1.053
O -1.613 1.372 0.333
H -0.367 3.395 -0.686
C 1.245 -2.258 0.524
C 1.118 -1.078 -0.153
H 1.779 -0.697 -0.910
C -0.602 -1.260 1.284
H 0.395 3.016 -2.257
C -0.320 2.689 -1.510
N 0.188 -2.357 1.400
H 0.007 -3.113 2.035
H -1.311 2.586 -1.945
C -0.061 -0.430 0.325

Rotational constants (GHz): 1.847, 0.877, 0.597

COC(=O)c1ccc(B(O)O)cn1, C7H8BNO4

21
COC(=O)c1ccc(B(O)O)cn1 C7H8BNO4
H -1.397 -1.753 4.566
H 2.976 1.663 -3.438
O 0.446 1.314 -2.936
C 2.918 0.583 -3.337
O -0.949 -1.519 3.754
C 0.288 0.287 -0.793
B -1.685 -0.799 2.858
C 0.983 0.670 -2.066
N 0.967 -0.419 0.114
H 0.888 -1.312 1.957
C -1.684 0.348 0.543
H -1.512 1.259 -1.416
H -2.710 0.644 0.712
C -1.004 -0.388 1.516
O -2.979 -0.411 3.052
C -1.034 0.692 -0.632
H 3.908 0.151 -3.246
H 2.396 0.174 -4.198
O 2.237 0.231 -2.129
H -3.371 -0.675 3.884
C 0.320 -0.740 1.234

Rotational constants (GHz): 2.619, 0.352, 0.311

COC(=O)c1ccc(C#C[C@@]2(Br)CCN(C#N)C2)c(S(C)(=O)=O)c1, C16H15BrN2O4S

39
COC(=O)c1ccc(C#C[C@@]2(Br)CCN(C#N)C2)c(S(C)(=O)=O)c1 C16H15BrN2O4S
C -3.170 -1.200 -3.067
C 2.659 1.030 -0.346
H 5.618 3.660 2.121
H -3.272 1.020 -0.859
N -1.820 1.892 -3.637
C -2.862 -1.723 -1.665
H 1.909 0.499 2.921
C 2.790 1.053 1.041
S -0.536 -0.792 2.344
C -3.960 0.378 -1.406
C 1.812 0.472 1.845
H 0.557 -2.871 2.365
H -4.951 0.824 -1.400
H 6.527 2.144 2.003
C 5.943 2.873 1.447
C 3.955 1.689 1.717
O 4.808 2.240 0.843
C -3.956 -1.043 -0.835
C -0.563 -0.776 -0.755
H 1.446 0.405 -2.006
O -0.110 -0.523 3.684
C -1.554 -1.291 -1.214
Br -2.979 -3.669 -1.592
H 3.417 1.490 -0.962
H -4.045 -1.712 -3.464
H -0.656 -2.756 1.040
H -1.189 -2.971 2.733
H -4.901 -1.549 -1.023
C 1.559 0.420 -0.931
H -2.338 -1.297 -3.759
C -2.581 1.108 -3.240
O 4.114 1.707 2.911
C 0.569 -0.167 -0.140
C 0.708 -0.127 1.260
O -1.823 -0.342 1.898
H 6.518 3.281 0.625
H -3.733 -1.056 0.229
N -3.479 0.214 -2.808
C -0.435 -2.534 2.081

Rotational constants (GHz): 0.310, 0.094, 0.083